Computed conformers (isolated molecules, atoms numbered as in the SMILES, hydrogens last, ±0.1 kcal/mol):

CO[C@H]1CCC[C@H]1S(=O)(=O)N[C@@H](Cc1ccccc1)n1cnnc1:

conformer: shape, energy above the lowest (kcal/mol)
- 1: C1-O2-C3-C4 68°; C6-C7-S8-O9 -68°; C7-S8-N11-C12 81°; S8-N11-C12-C13 170°; N11-C12-C13-C14 -175°; hydrogen bond N11-H···O2 2.06 Å, 0.00
- 2: C1-O2-C3-C4 83°; C6-C7-S8-O9 -61°; C7-S8-N11-C12 -88°; S8-N11-C12-C13 145°; N11-C12-C13-C14 -177°; hydrogen bond N11-H···O2 2.09 Å, 3.93
- 3: C1-O2-C3-C4 161°; C6-C7-S8-O9 -39°; C7-S8-N11-C12 105°; S8-N11-C12-C13 95°; N11-C12-C13-C14 -174°, 3.95
- 4: C1-O2-C3-C4 83°; C6-C7-S8-O9 172°; C7-S8-N11-C12 178°; S8-N11-C12-C13 82°; N11-C12-C13-C14 59°; hydrogen bond N11-H···O2 1.92 Å, 4.70
- 5: C1-O2-C3-C4 86°; C6-C7-S8-O9 32°; C7-S8-N11-C12 -93°; S8-N11-C12-C13 -66°; N11-C12-C13-C14 -58°, 4.78

CO[C@H]1CCC[C@@H]1S(=O)(=O)N[C@@H](Cc1ccccc1)n1cnnc1:

- 1: C1-O2-C3-C4 65°; C6-C7-S8-O9 71°; C7-S8-N11-C12 109°; S8-N11-C12-C13 116°; N11-C12-C13-C14 55°, 0.00
- 2: C1-O2-C3-C4 170°; C6-C7-S8-O9 172°; C7-S8-N11-C12 82°; S8-N11-C12-C13 170°; N11-C12-C13-C14 -174°, 0.88
- 3: C1-O2-C3-C4 82°; C6-C7-S8-O9 176°; C7-S8-N11-C12 -109°; S8-N11-C12-C13 152°; N11-C12-C13-C14 -65°, 2.94
- 4: C1-O2-C3-C4 71°; C6-C7-S8-O9 57°; C7-S8-N11-C12 -90°; S8-N11-C12-C13 151°; N11-C12-C13-C14 -63°; hydrogen bond N11-H···O2 2.16 Å, 3.46
- 5: C1-O2-C3-C4 70°; C6-C7-S8-O9 74°; C7-S8-N11-C12 -82°; S8-N11-C12-C13 148°; N11-C12-C13-C14 -166°, 3.81

CO[C@H]1CCC[C@]2([C@H](O/C=N/O)c3ccccc3)CCC[C@H](Cl)[C@@H]12:

- 1: C1-O2-C3-C4 80°; C6-C7-C8-O9 -53°; C7-C8-O9-C10 156°; C8-O9-C10-N11 -2°; C10-N11-O12-H37 -175°, 0.00
- 2: C1-O2-C3-C4 77°; C6-C7-C8-O9 153°; C7-C8-O9-C10 149°; C8-O9-C10-N11 -3°; C10-N11-O12-H37 -176°; O2 on C3 axial; C8 on C7 axial; C19 on C7 equatorial; C22 on C24 equatorial; C6 on C7 equatorial; C8 on C7 axial; Cl23 on C22 equatorial; C3 on C24 equatorial, 2.52

CO[C@H]1CCC[C@]2([C@@H](O/C=N/O)c3ccccc3)CCC[C@@H](Cl)[C@H]12:

- 1: C1-O2-C3-C4 154°; C6-C7-C8-O9 174°; C7-C8-O9-C10 -158°; C8-O9-C10-N11 0°; C10-N11-O12-H37 176°; O2 on C3 axial; C8 on C7 axial; C19 on C7 equatorial; C22 on C24 axial; C6 on C7 axial; C8 on C7 equatorial; Cl23 on C22 equatorial; C3 on C24 equatorial, 0.00
- 2: C1-O2-C3-C4 80°; C6-C7-C8-O9 174°; C7-C8-O9-C10 -156°; C8-O9-C10-N11 -3°; C10-N11-O12-H37 174°; O2 on C3 axial; C8 on C7 axial; C19 on C7 equatorial; C22 on C24 axial; C6 on C7 axial; C8 on C7 equatorial; Cl23 on C22 equatorial; C3 on C24 equatorial, 0.92
- 3: C1-O2-C3-C4 84°; C6-C7-C8-O9 174°; C7-C8-O9-C10 -151°; C8-O9-C10-N11 -163°; C10-N11-O12-H37 -179°; O2 on C3 axial; C8 on C7 axial; C19 on C7 equatorial; C22 on C24 axial; C6 on C7 axial; C8 on C7 equatorial; Cl23 on C22 equatorial; C3 on C24 equatorial, 2.84

CO[C@H]1CCC[C@]2(C)C[C@H](C#N)S[C@](N(C)C)([N+](=O)[O-])[C@@H]2C1:

- 1: C1-O2-C3-C4 155°; S13-C14-N15-C16 177°; S13-C14-N18-O19 12°; C6 on C7 equatorial; C8 on C7 axial; C11 on C10 equatorial; N15 on C14 axial; N18 on C14 equatorial; C22 on C21 axial, 0.00
- 2: C1-O2-C3-C4 161°; S13-C14-N15-C16 -55°; S13-C14-N18-O19 12°; C6 on C7 equatorial; C8 on C7 axial; C11 on C10 equatorial; N15 on C14 axial; N18 on C14 equatorial; C22 on C21 axial, 1.03
- 3: C1-O2-C3-C4 69°; S13-C14-N15-C16 177°; S13-C14-N18-O19 11°; C6 on C7 equatorial; C8 on C7 axial; C11 on C10 equatorial; N15 on C14 axial; N18 on C14 equatorial; C22 on C21 axial, 1.53
- 4: C1-O2-C3-C4 -55°; S13-C14-N15-C16 -54°; S13-C14-N18-O19 -174°; C6 on C7 equatorial; C8 on C7 axial; C11 on C10 equatorial; N15 on C14 axial; N18 on C14 equatorial; C22 on C21 axial, 2.30
- 5: C1-O2-C3-C4 162°; S13-C14-N15-C16 -173°; S13-C14-N18-O19 28°, 3.09

CO[C@H]1CCC[C@]2(C)C[C@H](C#N)S[C@@](N(C)C)([N+](=O)[O-])[C@H]2C1:

- 1: C1-O2-C3-C4 156°; S13-C14-N15-C16 61°; S13-C14-N18-O19 -178°; C6 on C7 equatorial; C8 on C7 axial; C11 on C10 equatorial; N15 on C14 equatorial; N18 on C14 axial; C22 on C21 equatorial, 0.00
- 2: C1-O2-C3-C4 67°; S13-C14-N15-C16 60°; S13-C14-N18-O19 -179°; C6 on C7 equatorial; C8 on C7 axial; C11 on C10 equatorial; N15 on C14 equatorial; N18 on C14 axial; C22 on C21 equatorial, 0.88
- 3: C1-O2-C3-C4 160°; S13-C14-N15-C16 -71°; S13-C14-N18-O19 -173°; C6 on C7 equatorial; C8 on C7 axial; C11 on C10 equatorial; N15 on C14 equatorial; N18 on C14 axial; C22 on C21 equatorial, 1.17
- 4: C1-O2-C3-C4 64°; S13-C14-N15-C16 -75°; S13-C14-N18-O19 8°; C6 on C7 equatorial; C8 on C7 axial; C11 on C10 equatorial; N15 on C14 equatorial; N18 on C14 axial; C22 on C21 equatorial, 1.51
- 5: C1-O2-C3-C4 -76°; S13-C14-N15-C16 -70°; S13-C14-N18-O19 -178°; C6 on C7 equatorial; C8 on C7 axial; C11 on C10 equatorial; N15 on C14 equatorial; N18 on C14 axial; C22 on C21 equatorial, 2.23